Reaction enthalpies from bond strengths, computed (gas phase, 298.15 K, bond dissociation enthalpies in kJ/mol, ±2 kJ/mol)

C#CC1CC1OCC + hydrogen chloride (Cl) -> C#CC1CC1OCCCl + hydrogen ([H][H]): ΔH 71 kJ/mol
  broken: C-H in C#CC1CC1OCC 429, Cl-H in hydrogen chloride (Cl) 431
  formed: C-Cl in C#CC1CC1OCCCl 354, H-H in hydrogen ([H][H]) 435